**Torsional energies of C[C@@H]([SiH3])CO (calculated, gas phase, the rest relaxed at each angle, atoms numbered as in the SMILES, hydrogens last, ±0.004 eV)**

C1-C2-C4-O5 angle (degrees)  relative energy (eV)
-150                         0.056
-120                         0.126
-90                          0.035
-60                          0.011
-30                          0.147
0                            0.236
30                           0.102
60                           0.001
90                           0.077
120                          0.157
150                          0.076
180                          0.001